## Computed conformers of O[C@H]1C[C@H]2CCC[C@@H]1C2 (isolated molecules, atoms numbered as in the SMILES, hydrogens last, ±0.1 kcal/mol)

conformer: shape | relative energy (kcal/mol)
- 1: H10-O1-C2-C3 176°; C3 on C4 axial; C2 on C8 axial | 0.00
- 2: H10-O1-C2-C3 175° | 5.11
- 3: H10-O1-C2-C3 -50° | 5.90